# Calculated isomers (isolated molecules, 298.15 K)

## C16H18N6O (±1.4 kJ/mol)

isomer	enthalpy above the lowest of these (kJ/mol)
O=C(c1cnc(/C=N/[C@@H]2CC[C@H]3CCN[C@@H]32)nc1)c1c[nH]cn1	44.8
O=C(c1cnc(/C=N\[C@@H]2CC[C@@H]3CCN[C@@H]32)nc1)c1c[nH]cn1	13.2
O=C(c1cnc(/C=N/[C@@H]2CC[C@@H]3CCN[C@@H]32)nc1)c1c[nH]cn1	3.2
O=C(c1cnc(/C=N/[C@@H]2CC[C@H]3CCN[C@H]32)nc1)c1c[nH]cn1	0.0

## C14H17N3O2S (±1.3 kJ/mol)

isomer	enthalpy above the lowest of these (kJ/mol)
CN(c1ccc2cnsc2c1)[C@@]12NCO[C@H]1CCCO2	37.6
CN(c1ccc2cnsc2c1)[C@@]12NCO[C@@H]1CCCO2	0.0

## C13H16O2 (±3 kJ/mol)

isomer	enthalpy above the lowest of these (kJ/mol)
COC(=O)c1cccc(CCC2CC2)c1	94.3
CC(=O)Oc1cccc(CCC2CC2)c1	93.6
COC(=O)CCc1cccc(C2CC2)c1	93.5
CC(=O)C/C=C\c1cccc(CCO)c1	88.9
CC(=O)OCCc1cccc(C2CC2)c1	83.0
CC(=O)OCc1cccc(C2CCC2)c1	81.3
CCC/C=C/c1cccc(OC(C)=O)c1	55.4
CCC/C=C/c1cccc(C(=O)OC)c1	53.4
O=C(O)Cc1cccc(CC2CCC2)c1	50.3
CC(=O)O/C=C\c1cccc(C(C)C)c1	43.5
CC(C)/C=C/c1cccc(CC(=O)O)c1	12.7
CC(C)(C)c1cccc(/C=C/C(=O)O)c1	0.0

## C14H15F3O (±1.2 kJ/mol)

isomer	enthalpy above the lowest of these (kJ/mol)
COC/C(=C/c1ccc(C(F)(F)F)cc1)C1CC1	0.1
COC/C(=C\c1ccc(C(F)(F)F)cc1)C1CC1	0.0

## C7H13ClO (±0.8 kJ/mol)

isomer	enthalpy above the lowest of these (kJ/mol)
CC(C)C/C(O)=C\CCl	6.1
CC(C)C/C(O)=C/CCl	0.0

## C7H12O4 (±0.9 kJ/mol)

isomer	enthalpy above the lowest of these (kJ/mol)
CC(=O)O[C@@H]1CO[C@@H](CO)C1	1.5
CC(=O)O[C@@H]1CO[C@H](CO)C1	0.0